## Reaction enthalpies from bond strengths, computed (gas phase, 298.15 K, bond dissociation enthalpies in kJ/mol, from a machine-learned potential, ±2 kJ/mol)

C=CC(=C)S + methane, C -> C=CC(=C)SC + hydrogen, [H][H]
Broken: S-H in C=CC(=C)S 341.9, C-H in methane, C 438.0
Formed: S-C in C=CC(=C)SC 282.5, H-H in hydrogen, [H][H] 435.4
ΔH = 779.9 - 717.9 = 62.0 kJ/mol

CCC(=O)C1CS1 + hydrogen chloride, Cl -> ClC1CS1 + propanal, CCC=O
Broken: C-C in CCC(=O)C1CS1 357.7, Cl-H in hydrogen chloride, Cl 431.1
Formed: C-Cl in ClC1CS1 348.5, C-H in propanal, CCC=O 373.7
ΔH = 788.8 - 722.2 = 66.6 kJ/mol

C=CCC(C)CC(C)C + hydrogen chloride, Cl -> C=CCC(C)CC(C)(C)Cl + hydrogen, [H][H]
Broken: C-H in C=CCC(C)CC(C)C 403.5, Cl-H in hydrogen chloride, Cl 431.1
Formed: C-Cl in C=CCC(C)CC(C)(C)Cl 346.6, H-H in hydrogen, [H][H] 435.4
ΔH = 834.6 - 782.0 = 52.6 kJ/mol

C=CC1CCC(CN)C1 + chlorine, ClCl -> hydrogen chloride, Cl + C=CC1(Cl)CCC(CN)C1
Broken: H-C in C=CC1CCC(CN)C1 340.0, Cl-Cl in chlorine, ClCl 242.0
Formed: H-Cl in hydrogen chloride, Cl 431.1, C-Cl in C=CC1(Cl)CCC(CN)C1 287.7
ΔH = 582.0 - 718.8 = -136.8 kJ/mol